Conformers (calculated, isolated molecules, atoms numbered as in the SMILES, hydrogens last, ±0.1 kcal/mol)

C#CC#CCCC(=O)O:

conformer	shape	ΔE (kcal/mol)
1	C4-C5-C6-C7 180°; C5-C6-C7-O8 0°; C6-C7-O9-H15 180°	0.00
2	C4-C5-C6-C7 -70°; C5-C6-C7-O8 -22°; C6-C7-O9-H15 178°	0.58
3	C4-C5-C6-C7 -60°; C5-C6-C7-O8 134°; C6-C7-O9-H15 180°	1.34
4	C4-C5-C6-C7 180°; C5-C6-C7-O8 0°; C6-C7-O9-H15 0°	4.84

CN(CC#N)c1cnon1:

conformer	shape	ΔE (kcal/mol)
1	C1-N2-C3-C4 -63°; C1-N2-C6-C7 -31°	0.00
2	C1-N2-C3-C4 58°; C1-N2-C6-C7 -36°	0.66
3	C1-N2-C3-C4 69°; C1-N2-C6-C7 -168°	0.70
4	C1-N2-C3-C4 152°; C1-N2-C6-C7 172°	2.07

N#CC/C=C\c1cccc(-c2ccncc2)c1:

conformer	shape	ΔE (kcal/mol)
1	C2-C3-C4-C5 -99°; C4-C5-C6-C7 -131°; C9-C10-C11-C12 -30°	0.00
2	C2-C3-C4-C5 -98°; C4-C5-C6-C7 -143°; C9-C10-C11-C12 -146°	0.25
3	C2-C3-C4-C5 -102°; C4-C5-C6-C7 43°; C9-C10-C11-C12 36°	0.58
4	C2-C3-C4-C5 -103°; C4-C5-C6-C7 43°; C9-C10-C11-C12 -37°	0.60

CN(C)c1nnc(C(C)(C)CS(=O)(=O)[C@H]2CCCN2)nc1N:

conformer	shape	ΔE (kcal/mol)
1	C1-N2-C4-N5 -13°; N6-C7-C8-C9 8°; C7-C8-C11-S12 80°; C8-C11-S12-O13 -163°; C11-S12-C15-C16 178°	0.00
2	C1-N2-C4-N5 -16°; N6-C7-C8-C9 -103°; C7-C8-C11-S12 -68°; C8-C11-S12-O13 -89°; C11-S12-C15-C16 76°	1.41
3	C1-N2-C4-N5 113°; N6-C7-C8-C9 -118°; C7-C8-C11-S12 173°; C8-C11-S12-O13 -73°; C11-S12-C15-C16 80°	1.42
4	C1-N2-C4-N5 114°; N6-C7-C8-C9 -1°; C7-C8-C11-S12 164°; C8-C11-S12-O13 31°; C11-S12-C15-C16 -164°	2.14
5	C1-N2-C4-N5 -114°; N6-C7-C8-C9 -36°; C7-C8-C11-S12 42°; C8-C11-S12-O13 172°; C11-S12-C15-C16 68°	2.29

O=[N+]([O-])/C=C\C=C/B(O)O:

conformer	shape	ΔE (kcal/mol)
1	O1-N2-C4-C5 11°; C4-C5-C6-C7 179°; C6-C7-B8-O9 -178°; C7-B8-O9-H15 0°; C7-B8-O10-H16 -180°	0.00
2	O1-N2-C4-C5 -173°; C4-C5-C6-C7 -175°; C6-C7-B8-O9 44°; C7-B8-O9-H15 6°; C7-B8-O10-H16 -177°	1.88
3	O1-N2-C4-C5 173°; C4-C5-C6-C7 -179°; C6-C7-B8-O9 -1°; C7-B8-O9-H15 -180°; C7-B8-O10-H16 -180°	2.52

O=[N+]([O-])/C=C\C=C\B(O)O:

conformer	shape	ΔE (kcal/mol)
1	O1-N2-C4-C5 -179°; C4-C5-C6-C7 179°; C6-C7-B8-O9 0°; C7-B8-O9-H15 0°; C7-B8-O10-H16 180°	0.00
2	O1-N2-C4-C5 -178°; C4-C5-C6-C7 177°; C6-C7-B8-O9 -5°; C7-B8-O9-H15 179°; C7-B8-O10-H16 0°	0.65